# Effects of one substituent, computed (isolated molecules, 298.15 K, from a machine-learned potential, ±0.5 kcal/mol)

## Bond dissociation enthalpy

substituent: molecule, product, bond dissociation enthalpy (kcal/mol)
isopropyl: CC(C)CC(N)Cc1ccccc1, CC(C)C[CH]Cc1ccccc1 + [NH2], 86.5
H: CC(N)Cc1ccccc1, C[CH]Cc1ccccc1 + [NH2], 87.5
2-furyl: NC(Cc1ccccc1)Cc1ccco1, [NH2] + [CH](Cc1ccccc1)Cc1ccco1, 87.8
ethynyl: C#CCC(N)Cc1ccccc1, C#CC[CH]Cc1ccccc1 + [NH2], 88.7
hydroxy: NC(CO)Cc1ccccc1, [NH2] + OC[CH]Cc1ccccc1, 89.3

phenyl: C(#CCC1CC1)Cc1ccccc1, C(#CCC1CC1)[CH]c1ccccc1 + [H], 79.1
acetyl: CC(=O)CC#CCC1CC1, CC(=O)[CH]C#CCC1CC1 + [H], 82.8
carboxy: O=C(O)CC#CCC1CC1, O=C(O)[CH]C#CCC1CC1 + [H], 84.3
methyl: CCC#CCC1CC1, C[CH]C#CCC1CC1 + [H], 88.3
tert-butyl: CC(C)(C)CC#CCC1CC1, CC(C)(C)[CH]C#CCC1CC1 + [H], 89.7

## Deprotonation enthalpy

substituent: molecule, product, deprotonation enthalpy (kcal/mol)
formyl: NCOC(=O)NCC=O, NCOC(=O)N[CH-]C=O, 349.5
acetyl: CC(=O)CNC(=O)OCN, CC(=O)[CH-]NC(=O)OCN, 355.1
carboxy: NCOC(=O)NCC(=O)O, NCOC(=O)N[CH-]C(=O)O, 356.4
methoxycarbonyl: COC(=O)CNC(=O)OCN, COC(=O)[CH-]NC(=O)OCN, 360.3
cyano: N#CCNC(=O)OCN, N#C[CH-]NC(=O)OCN, 360.8